Calculated vibrations (isolated molecules, harmonic)

CP(C)[C@@H](O)[C@H](O)CBr, C5H12BrO2P:

Harmonic vibrations (cm^-1): 40, 70, 88, 130, 164, 176, 200, 204, 217, 268, 326, 352, 366, 419, 430, 453, 540, 673, 691, 732, 761, 836, 857, 882, 915, 974, 1005, 1035, 1096, 1132, 1156, 1223, 1244, 1259, 1314, 1328, 1344, 1376, 1388, 1420, 1464, 1473, 1475, 1476, 1486, 2974, 3027, 3038, 3040, 3105, 3125, 3128, 3137, 3138, 3182, 3783, 3798
Zero-point energy: 107.1 kcal/mol
Entropy at 298.15 K (vibrations below 60 cm^-1 counted as 60): 462.5 J/(mol K)
Rotational constants (GHz): 1.954, 0.397, 0.364

CC(C)(Cl)n1cnnc1[C@@H](CC#N)[C@@H]1Cc2nnsc2C1, C13H15ClN6S:

Harmonic vibrations (cm^-1): 24, 33, 44, 57, 70, 88, 114, 130, 142, 187, 219, 224, 235, 248, 248, 272, 302, 336, 349, 362, 368, 372, 384, 423, 452, 493, 511, 533, 556, 583, 595, 649, 663, 667, 684, 729, 748, 767, 837, 844, 860, 923, 936, 943, 950, 958, 980, 1019, 1033, 1035, 1059, 1077, 1112, 1118, 1139, 1161, 1172, 1188, 1200, 1213, 1218, 1251, 1252, 1265, 1282, 1289, 1322, 1333, 1348, 1360, 1361, 1392, 1412, 1415, 1433, 1453, 1473, 1480, 1492, 1494, 1499, 1506, 1514, 1531, 1533, 1544, 2298, 3024, 3055, 3058, 3064, 3064, 3066, 3091, 3104, 3119, 3120, 3141, 3146, 3158, 3178, 3301
Zero-point energy: 174.5 kcal/mol
Entropy at 298.15 K (vibrations below 60 cm^-1 counted as 60): 599.7 J/(mol K)
Rotational constants (GHz): 0.436, 0.168, 0.151

CC(C)(Cl)n1cnnc1[C@@H](CC#N)[C@H]1Cc2nnsc2C1, C13H15ClN6S:

Harmonic vibrations (cm^-1): 33, 41, 49, 54, 68, 87, 107, 130, 157, 169, 214, 229, 243, 249, 266, 291, 306, 336, 342, 358, 366, 374, 398, 410, 482, 509, 532, 537, 557, 588, 603, 649, 666, 670, 685, 732, 760, 792, 836, 841, 860, 927, 928, 936, 948, 956, 979, 997, 1019, 1033, 1038, 1064, 1084, 1100, 1139, 1160, 1186, 1200, 1201, 1216, 1221, 1240, 1252, 1265, 1277, 1288, 1315, 1334, 1345, 1358, 1365, 1382, 1414, 1416, 1433, 1454, 1468, 1481, 1490, 1498, 1504, 1508, 1510, 1532, 1534, 1543, 2295, 3050, 3054, 3056, 3059, 3075, 3087, 3097, 3102, 3114, 3130, 3138, 3142, 3158, 3171, 3296
Zero-point energy: 174.6 kcal/mol
Entropy at 298.15 K (vibrations below 60 cm^-1 counted as 60): 597.9 J/(mol K)
Rotational constants (GHz): 0.512, 0.158, 0.153

COC[C@@H](Cc1ccc(C#N)cc1)N=O, C11H12N2O2:

Harmonic vibrations (cm^-1): 26, 47, 55, 81, 102, 117, 150, 155, 162, 233, 259, 277, 332, 373, 406, 410, 430, 465, 542, 548, 595, 654, 675, 708, 759, 811, 836, 860, 864, 901, 961, 980, 994, 1007, 1042, 1071, 1125, 1147, 1170, 1186, 1200, 1203, 1220, 1228, 1239, 1245, 1282, 1318, 1334, 1355, 1371, 1435, 1446, 1482, 1485, 1500, 1512, 1524, 1548, 1588, 1612, 1661, 2280, 3000, 3007, 3040, 3053, 3061, 3066, 3127, 3144, 3185, 3188, 3209, 3211
Zero-point energy: 134.2 kcal/mol
Entropy at 298.15 K (vibrations below 60 cm^-1 counted as 60): 508.8 J/(mol K)
Rotational constants (GHz): 0.958, 0.359, 0.304

ClCNc1cccc(C2CC2)c1, C10H12ClN:

Harmonic vibrations (cm^-1): 39, 64, 70, 142, 155, 208, 280, 334, 354, 391, 458, 480, 513, 544, 593, 622, 639, 704, 711, 788, 794, 832, 867, 880, 884, 931, 944, 982, 1008, 1018, 1052, 1076, 1094, 1107, 1133, 1156, 1186, 1203, 1207, 1239, 1251, 1284, 1318, 1330, 1361, 1423, 1477, 1482, 1503, 1506, 1526, 1562, 1644, 1662, 3120, 3143, 3146, 3172, 3173, 3184, 3191, 3197, 3201, 3230, 3243, 3614
Zero-point energy: 125.3 kcal/mol
Entropy at 298.15 K (vibrations below 60 cm^-1 counted as 60): 440.2 J/(mol K)
Rotational constants (GHz): 1.003, 0.610, 0.416

Fc1nc(Br)ns1, C2BrFN2S:

Harmonic vibrations (cm^-1): 169, 217, 302, 324, 412, 586, 590, 686, 757, 809, 930, 1253, 1271, 1446, 1569
Zero-point energy: 16.2 kcal/mol
Entropy at 298.15 K (vibrations below 60 cm^-1 counted as 60): 338.4 J/(mol K)
Rotational constants (GHz): 4.218, 0.773, 0.653